# Calculated reaction enthalpies from bond strengths (gas phase, 298.15 K, bond dissociation enthalpies in kJ/mol, from a machine-learned potential, ±2 kJ/mol)

CC(=O)NCC=CC(=O)C[N+](=O)[O-] + S → O=C(S)C[N+](=O)[O-] + C=CCNC(C)=O; broken C-C in CC(=O)NCC=CC(=O)C[N+](=O)[O-] 409, S-H in S 380; formed C-S in O=C(S)C[N+](=O)[O-] 308, C-H in C=CCNC(C)=O 465; ΔH 789 - 773 = 16 kJ/mol

OC=COCc1cccs1 + S → OC=COCS + c1ccsc1; broken C-C in OC=COCc1cccs1 439, S-H in S 380; formed C-S in OC=COCS 300, C-H in c1ccsc1 493; ΔH 819 - 793 = 26 kJ/mol